**Geometry and vibrations, calculated (gas phase, Å, at the energy minimum)**

**CC(=O)[C@H]1CN[C@H]2C[C@H]2C[C@H]1C(N)=O, C10H16N2O2**

Vibrational wavenumbers, cm⁻¹: 57, 60, 100, 108, 168, 191, 206, 243, 279, 293, 298, 338, 362, 386, 431, 457, 482, 523, 553, 616, 626, 644, 696, 746, 780, 802, 832, 864, 885, 906, 907, 934, 971, 999, 1026, 1045, 1062, 1073, 1094, 1098, 1121, 1138, 1149, 1168, 1181, 1209, 1226, 1256, 1271, 1301, 1313, 1342, 1347, 1367, 1386, 1388, 1406, 1408, 1437, 1475, 1481, 1490, 1497, 1506, 1514, 1630, 1749, 1763, 3000, 3021, 3040, 3061, 3086, 3095, 3106, 3116, 3124, 3146, 3159, 3163, 3241, 3516, 3520, 3698
Zero-point energy: 162.6 kcal/mol
Entropy at 298.15 K (vibrations below 60 cm^-1 counted as 60): 472.8 J/(mol K)
Rotational constants (GHz): 1.045, 0.571, 0.491

30
CC(=O)[C@H]1CN[C@H]2C[C@H]2C[C@H]1C(N)=O
H 1.457 -2.471 -0.536
C -0.971 -0.252 0.094
H 3.388 -0.616 0.825
C -3.181 1.109 -0.018
H 1.020 0.204 2.638
C 1.238 1.052 0.597
H -1.094 -0.363 1.177
H -4.235 0.925 -0.202
H -0.889 -2.383 -0.021
H 2.014 0.926 -0.152
H -3.013 1.343 1.033
C -0.150 1.048 -0.099
O -2.863 -0.927 -1.197
H 3.112 -1.186 2.539
H -2.855 1.964 -0.612
C 1.430 -0.004 1.658
H 1.302 -0.115 -1.861
C 1.368 -1.432 1.197
O -0.779 2.238 -2.087
C -2.390 -0.097 -0.451
C 2.682 -0.843 1.610
H 0.844 0.781 -3.290
N 1.087 -1.590 -0.203
C -0.061 1.391 -1.582
H 1.399 2.039 1.034
N 0.847 0.677 -2.292
H -0.748 1.852 0.326
H -0.520 -1.585 -1.537
C -0.354 -1.535 -0.463
H 0.915 -2.151 1.876

**CC(=O)[C@H]1CN[C@H]2C[C@H]2C[C@@H]1C(N)=O, C10H16N2O2**

Vibrational wavenumbers, cm⁻¹: 30, 44, 52, 102, 120, 165, 177, 216, 251, 255, 295, 311, 324, 353, 401, 447, 471, 545, 565, 580, 592, 623, 639, 738, 773, 796, 833, 860, 866, 901, 935, 958, 971, 991, 1016, 1035, 1060, 1077, 1084, 1108, 1127, 1140, 1141, 1167, 1176, 1211, 1224, 1250, 1270, 1279, 1308, 1329, 1345, 1366, 1385, 1402, 1408, 1434, 1442, 1474, 1477, 1484, 1490, 1501, 1522, 1630, 1751, 1767, 2952, 3039, 3053, 3060, 3063, 3077, 3097, 3111, 3119, 3145, 3162, 3170, 3240, 3546, 3601, 3738
Zero-point energy: 161.9 kcal/mol
Entropy at 298.15 K (vibrations below 60 cm^-1 counted as 60): 489.0 J/(mol K)
Rotational constants (GHz): 0.955, 0.611, 0.453

30
CC(=O)[C@H]1CN[C@H]2C[C@H]2C[C@@H]1C(N)=O
C 0.736 -2.773 1.675
H -1.838 0.124 -1.720
H 0.258 1.369 -2.293
N -1.126 1.503 1.258
C -1.481 0.945 -1.112
N 2.399 -0.451 -2.331
C -0.019 1.288 -1.240
H -0.194 -2.665 2.234
H 1.805 0.778 -0.187
C -0.242 0.452 1.762
H -0.736 -0.187 2.508
H -2.071 3.040 -0.693
H -0.569 -1.051 0.261
C -2.464 2.038 -0.790
H 3.008 0.295 -2.053
H -3.463 1.964 -1.191
H 2.759 -1.152 -2.953
C 0.265 -0.461 0.641
O 2.428 -1.118 1.405
H -2.798 0.306 0.556
C 1.341 -0.795 -1.549
C 1.264 -1.429 1.262
C -2.062 1.054 0.270
H 0.610 0.928 2.251
H 1.475 -3.308 2.262
H -1.594 1.966 2.024
O 0.745 -1.848 -1.695
H 0.504 -3.330 0.765
H 0.149 2.260 -0.786
C 0.911 0.260 -0.541

**CC(=O)[C@H]1CN[C@@H]2C[C@H]2C[C@@H]1C(N)=O, C10H16N2O2**

Vibrational wavenumbers, cm⁻¹: 46, 65, 72, 103, 141, 167, 193, 208, 252, 274, 279, 320, 347, 378, 397, 434, 464, 511, 535, 556, 591, 608, 652, 755, 791, 817, 848, 858, 890, 922, 935, 963, 971, 998, 1017, 1039, 1061, 1068, 1090, 1109, 1114, 1133, 1139, 1161, 1201, 1210, 1234, 1243, 1275, 1286, 1312, 1326, 1342, 1364, 1377, 1395, 1410, 1425, 1452, 1469, 1474, 1484, 1496, 1503, 1528, 1632, 1756, 1765, 2966, 3041, 3043, 3049, 3055, 3058, 3094, 3098, 3115, 3144, 3162, 3171, 3238, 3501, 3593, 3726
Zero-point energy: 161.9 kcal/mol
Entropy at 298.15 K (vibrations below 60 cm^-1 counted as 60): 484.6 J/(mol K)
Rotational constants (GHz): 1.000, 0.590, 0.436

30
CC(=O)[C@H]1CN[C@@H]2C[C@H]2C[C@@H]1C(N)=O
C 3.238 0.739 0.785
H -1.302 -2.692 -2.972
C -0.731 -1.123 -1.837
H 4.010 -0.017 0.770
N -0.714 -2.434 -2.199
C 1.518 -0.452 -1.026
C 0.053 -0.776 -0.584
H -1.145 1.128 2.138
C 1.916 0.303 1.352
H -0.518 1.317 -0.328
H -4.125 0.951 0.086
C -2.180 0.069 0.150
C 2.024 0.609 -0.098
H 0.069 -1.643 0.079
C -0.372 0.504 1.686
O -1.262 -0.264 -2.519
H 1.044 1.101 3.017
H -2.987 1.481 -1.180
H 3.582 1.748 0.956
H 1.887 -0.764 1.578
C -0.683 0.363 0.170
H 2.116 -1.363 -0.980
H -0.539 -3.131 -1.500
N 0.930 1.103 2.010
O -2.589 -1.052 0.373
C -3.096 1.224 -0.126
H -2.803 2.098 0.457
H -0.477 -0.503 2.114
H 1.525 -0.109 -2.061
H 1.612 1.586 -0.311

**C1CN[C@H]2[C@H](C1)CC[C@H]1CCSCC[C@@H]12, C13H23NS**

Vibrational wavenumbers, cm⁻¹: 58, 68, 116, 150, 168, 219, 247, 265, 267, 312, 331, 346, 378, 406, 418, 439, 445, 496, 515, 535, 558, 621, 649, 709, 776, 817, 826, 853, 869, 883, 893, 896, 919, 930, 961, 975, 998, 1024, 1028, 1033, 1059, 1075, 1101, 1116, 1121, 1126, 1142, 1151, 1167, 1173, 1181, 1201, 1212, 1243, 1250, 1259, 1263, 1271, 1302, 1312, 1318, 1323, 1336, 1340, 1341, 1367, 1369, 1378, 1384, 1385, 1388, 1393, 1399, 1403, 1407, 1470, 1477, 1480, 1484, 1486, 1491, 1496, 1498, 1499, 1502, 2965, 2966, 2981, 2992, 3006, 3009, 3013, 3018, 3026, 3026, 3035, 3040, 3048, 3059, 3064, 3066, 3073, 3082, 3087, 3091, 3093, 3097, 3474
Zero-point energy: 218.5 kcal/mol
Entropy at 298.15 K (vibrations below 60 cm^-1 counted as 60): 476.6 J/(mol K)
Rotational constants (GHz): 1.018, 0.345, 0.275

38
C1CN[C@H]2[C@H](C1)CC[C@H]1CCSCC[C@@H]12
H -2.142 0.459 2.461
H 1.062 1.664 1.050
H -1.754 -0.981 0.500
C -2.190 0.216 -2.468
H 2.475 0.416 2.827
C -1.701 0.111 0.384
H -0.018 -0.835 2.398
H 3.425 -0.946 -2.229
H -3.006 1.690 -0.243
H 1.401 0.324 -2.154
H 0.680 -1.158 0.023
H -1.359 1.806 1.652
H -0.555 1.472 -0.817
H 3.684 -1.478 2.268
C 0.773 -0.076 -0.144
C 1.089 0.578 1.207
H 0.241 0.715 3.182
C 2.789 -1.062 -1.351
H -0.916 -1.230 -1.827
H 2.173 -1.912 1.499
H 2.467 1.031 -0.941
C -1.363 0.714 1.738
H 2.183 -1.957 -1.506
C -3.353 -0.016 -1.508
S 3.973 -1.364 -0.017
H -2.363 -0.290 -3.418
N -0.900 -0.222 -1.942
C 0.001 0.247 2.225
H -3.510 -1.093 -1.393
H -2.106 1.285 -2.684
C 2.488 0.241 1.747
C -3.044 0.599 -0.149
C 1.876 0.147 -1.189
H 3.227 0.927 1.334
H -4.273 0.400 -1.924
H -3.836 0.372 0.568
C 2.983 -1.182 1.487
C -0.599 0.387 -0.646

**C1CN[C@H]2[C@H](C1)CC[C@@H]1CCSCC[C@H]12, C13H23NS**

Vibrational wavenumbers, cm⁻¹: 44, 89, 100, 165, 185, 210, 223, 249, 276, 307, 333, 358, 374, 388, 431, 444, 463, 500, 504, 535, 584, 666, 674, 715, 751, 787, 806, 826, 859, 873, 894, 913, 922, 941, 975, 983, 994, 1022, 1032, 1056, 1060, 1080, 1099, 1108, 1119, 1134, 1137, 1158, 1170, 1173, 1186, 1205, 1225, 1236, 1243, 1261, 1277, 1289, 1308, 1310, 1316, 1329, 1334, 1339, 1357, 1364, 1370, 1378, 1379, 1382, 1387, 1394, 1401, 1404, 1431, 1462, 1473, 1482, 1484, 1486, 1491, 1492, 1499, 1509, 1510, 2905, 2929, 2987, 3002, 3009, 3016, 3022, 3026, 3031, 3032, 3034, 3037, 3050, 3059, 3063, 3065, 3078, 3080, 3089, 3092, 3096, 3110, 3505
Zero-point energy: 218.7 kcal/mol
Entropy at 298.15 K (vibrations below 60 cm^-1 counted as 60): 474.3 J/(mol K)
Rotational constants (GHz): 1.045, 0.345, 0.288

38
C1CN[C@H]2[C@H](C1)CC[C@@H]1CCSCC[C@H]12
H -1.972 -0.215 1.989
H 1.517 0.366 0.867
H 1.988 3.767 -0.283
C -0.281 -3.441 -1.762
H 0.866 4.231 1.906
C 0.298 -0.419 -0.718
H -0.878 2.583 2.690
C 0.173 -2.946 -0.395
C -0.257 -1.424 1.553
C 0.685 0.725 0.235
H 0.213 -4.384 -1.998
C -0.885 -0.115 2.024
H -1.977 -1.490 -2.372
H 1.265 -2.902 -0.366
H -0.745 -2.265 2.050
H 1.232 -0.806 -1.138
H 0.748 1.923 2.748
C -0.539 0.080 -1.898
H -0.295 3.859 0.630
H 2.458 2.608 0.970
H -1.383 0.672 -1.534
H -1.288 1.434 0.555
S 0.064 -2.368 -3.178
H -1.458 -1.567 -0.182
H -1.356 -3.630 -1.756
C -0.384 -1.588 0.040
C -0.036 2.273 2.067
H 0.066 0.757 -2.499
N 1.109 1.900 -0.520
C 1.620 2.956 0.344
C -1.089 -1.024 -2.800
H -0.133 -3.703 0.335
C 0.501 3.440 1.250
H -0.626 0.056 3.071
H 1.824 1.626 -1.183
C -0.453 1.102 1.180
H 0.797 -1.469 1.839
H -1.386 -0.603 -3.759